Calculated positions (Å) and forces (eV/Å, ±0.009), distorted molecules. Atoms in the order of the SMILES, hydrogens last

# CC(=O)O/C=C/N(C)C[C@@H]1CO1

Energy above the relaxed shape: 4.901 eV

C1: at (-3.184, -3.514, 0.474); force (-0.926, -5.980, 2.993)
C2: at (-1.834, -3.174, 0.142); force (3.407, -0.171, -2.547)
O3: at (-0.871, -3.932, -0.185); force (-3.268, 2.865, 1.505)
O4: at (-1.862, -1.810, 0.061); force (2.695, 0.202, -0.893)
C5: at (-0.660, -1.223, -0.482); force (0.264, 2.242, 0.988)
C6: at (-0.596, 0.169, -0.552); force (-2.051, -1.613, 0.526)
N7: at (0.364, 0.967, -1.068); force (5.288, -3.150, -1.724)
C8: at (1.771, 0.121, -1.212); force (-2.746, 1.102, -2.116)
C9: at (0.615, 2.262, -0.586); force (2.605, -2.678, 4.514)
C10: at (1.303, 2.165, 0.917); force (0.614, 2.881, -1.446)
C11: at (2.096, 3.506, 1.341); force (-2.254, -20.395, 12.005)
O12: at (2.745, 2.187, 0.921); force (-1.568, 1.291, 0.056)
H13: at (-3.985, -3.124, -0.072); force (-0.663, 0.985, -1.113)
H14: at (-3.394, -3.313, 1.575); force (0.323, -0.271, -1.333)
H15: at (-3.198, -4.731, 0.325); force (-0.353, 2.923, 0.600)
H16: at (0.244, -1.836, -0.508); force (-0.777, -0.083, -0.217)
H17: at (-1.459, 0.789, -0.304); force (-0.314, -0.566, 0.150)
H18: at (1.503, -0.595, -2.044); force (0.441, 0.093, 1.560)
H19: at (2.524, 0.741, -1.664); force (0.028, 0.780, -0.037)
H20: at (2.196, -0.229, -0.279); force (-0.591, -0.476, 0.179)
H21: at (1.278, 2.841, -1.135); force (1.168, 0.697, -1.458)
H22: at (-0.275, 2.700, -0.493); force (-3.508, 2.226, 0.526)
H23: at (0.770, 1.521, 1.670); force (0.789, 0.740, -0.718)
H24: at (2.079, 3.485, 2.400); force (0.405, 1.058, 0.623)
H25: at (2.122, 4.141, 0.815); force (0.991, 15.301, -12.628)

# C=CCCCCOO

Energy above the relaxed shape: 0.512 eV

C1: at (2.527, -0.686, -0.855); force (-2.114, -4.113, 1.777)
C2: at (1.690, -1.309, 0.048); force (1.413, 1.060, -1.153)
C3: at (0.882, -0.624, 1.088); force (0.841, 2.816, 0.192)
C4: at (-0.585, -0.891, 0.992); force (-1.575, 0.987, 0.525)
C5: at (-1.222, -0.510, -0.338); force (-1.364, 1.169, 0.524)
C6: at (-1.006, 0.963, -0.708); force (-2.246, 0.332, -1.141)
O7: at (-1.566, 1.782, 0.321); force (-0.268, -1.673, 0.663)
O8: at (-1.304, 3.140, 0.057); force (0.357, 0.708, -0.430)
H9: at (2.595, 0.324, -0.845); force (0.412, 2.881, -0.116)
H10: at (3.043, -1.294, -1.574); force (0.249, 0.108, -0.204)
H11: at (1.571, -2.379, 0.056); force (0.179, -0.370, -0.289)
H12: at (1.212, -0.846, 2.101); force (0.162, -0.458, 0.029)
H13: at (1.067, 0.520, 1.044); force (-0.295, -1.657, -0.167)
H14: at (-1.130, -0.317, 1.784); force (0.567, -0.557, -0.453)
H15: at (-0.787, -1.929, 1.155); force (-0.097, -0.767, 0.231)
H16: at (-2.346, -0.719, -0.339); force (1.513, 0.171, 0.069)
H17: at (-0.765, -1.073, -1.111); force (0.274, -0.621, -0.937)
H18: at (-1.536, 1.217, -1.688); force (0.588, -0.423, 1.080)
H19: at (0.002, 1.227, -0.829); force (1.513, 0.167, -0.096)
H20: at (-2.199, 3.441, -0.113); force (-0.111, 0.240, -0.103)

# O=C1OC[C@@H](Oc2ccccc2)[C@@H]1C(F)F

Energy above the relaxed shape: 6.109 eV

O1: at (-0.060, 0.429, 3.857); force (-0.456, -2.631, -1.712)
C2: at (-0.263, 0.729, 2.685); force (3.411, 6.923, 10.890)
O3: at (-0.098, 2.143, 2.644); force (-1.532, -1.262, -4.694)
C4: at (-0.563, 2.446, 1.158); force (7.939, 2.397, 2.642)
C5: at (-0.421, 1.207, 0.461); force (-3.316, -3.588, -3.499)
O6: at (0.788, 0.942, -0.192); force (-0.505, 3.247, 2.519)
C7: at (0.955, -0.046, -1.040); force (-1.684, -0.930, 0.416)
C8: at (2.242, -0.115, -1.453); force (0.896, -3.751, -2.183)
C9: at (2.487, -1.266, -2.199); force (5.802, 1.399, -2.517)
C10: at (1.565, -2.158, -2.731); force (11.907, -1.509, -3.237)
C11: at (0.431, -1.960, -2.394); force (-13.244, 1.412, 4.958)
C12: at (0.037, -1.008, -1.421); force (-3.962, 1.358, 0.761)
C13: at (-0.696, 0.145, 1.575); force (-3.859, -1.015, -5.529)
C14: at (-2.204, -0.150, 1.768); force (1.329, -6.733, 1.289)
F15: at (-2.707, -0.918, 0.638); force (0.727, 1.857, 1.640)
F16: at (-2.875, 0.909, 1.945); force (-1.901, 1.975, 0.068)
H17: at (0.271, 3.202, 0.843); force (-1.845, -1.153, 0.205)
H18: at (-1.449, 2.876, 1.266); force (-3.859, 1.479, -0.040)
H19: at (-1.285, 1.177, -0.363); force (1.573, -0.186, 1.569)
H20: at (3.043, 0.504, -1.196); force (0.637, 1.041, 0.499)
H21: at (3.605, -1.335, -2.694); force (-2.669, 0.024, 1.612)
H22: at (1.884, -2.948, -3.400); force (0.021, 0.123, 0.120)
H23: at (-0.341, -2.633, -2.618); force (-1.079, -0.758, -0.748)
H24: at (-1.221, -0.902, -1.031); force (4.275, -0.529, -1.370)
H25: at (-0.262, -0.776, 1.472); force (1.225, -2.242, -0.843)
H26: at (-2.314, -1.043, 2.757); force (0.172, 3.054, -2.817)

# O=C(O)C[C@@H](CCO)C(=O)O

Energy above the relaxed shape: 11.480 eV

O1: at (2.476, 1.892, -0.606); force (9.336, -2.498, -3.285)
C2: at (1.495, 1.746, -0.120); force (-10.692, 5.172, 3.193)
O3: at (0.749, 3.112, -0.216); force (2.704, 1.213, 0.485)
C4: at (0.352, 0.907, 0.648); force (31.403, -18.127, 1.142)
C5: at (0.546, -0.492, -0.162); force (-0.079, 8.471, -4.807)
C6: at (0.080, -1.313, 0.776); force (2.152, -11.246, 3.425)
C7: at (-1.167, -1.184, 1.537); force (-0.575, -5.081, -0.248)
O8: at (-2.101, -1.027, 0.577); force (-3.903, 4.144, -0.365)
C9: at (-0.283, -0.358, -1.647); force (4.158, 5.368, 7.933)
O10: at (-0.801, -1.247, -2.067); force (-4.072, -8.414, -4.450)
O11: at (-0.470, 0.868, -2.075); force (1.747, 1.577, 1.455)
H12: at (1.576, 3.793, -0.367); force (-3.191, -2.543, 0.336)
H13: at (0.877, 0.776, 1.423); force (2.016, -0.656, 6.938)
H14: at (-0.227, 1.283, 0.397); force (-30.121, 18.896, -10.391)
H15: at (1.582, -0.569, -0.459); force (0.199, -0.461, 0.212)
H16: at (0.123, -2.354, 0.187); force (-1.186, 1.078, 1.151)
H17: at (0.943, -1.689, 1.426); force (-0.832, 1.166, -0.146)
H18: at (-1.158, -0.585, 2.396); force (-0.443, 2.084, 0.375)
H19: at (-1.557, -2.170, 2.008); force (1.895, 0.806, -0.090)
H20: at (-2.133, -1.614, -0.149); force (0.738, -1.221, -0.506)
H21: at (-0.808, 0.720, -2.922); force (-1.254, 0.267, -2.356)

# CS(=O)(=O)COC(=O)COS(=O)(=O)O

Energy above the relaxed shape: 4.644 eV

C1: at (1.835, 0.058, 1.623); force (-0.401, 0.342, -1.039)
S2: at (2.189, -0.557, 0.028); force (1.498, -5.850, 2.165)
O3: at (1.357, -1.847, -0.063); force (1.636, 3.110, -0.191)
O4: at (3.649, -0.628, -0.106); force (-2.256, 0.139, -0.235)
C5: at (1.584, 0.492, -1.124); force (1.692, 6.373, -1.517)
O6: at (0.247, 0.535, -1.182); force (-3.859, 0.004, -0.824)
C7: at (-0.616, 1.494, -0.476); force (9.239, -1.683, 1.745)
O8: at (-0.018, 2.204, 0.317); force (-2.617, -0.058, -1.588)
C9: at (-1.903, 1.062, -0.672); force (-9.642, 1.284, -1.719)
O10: at (-2.374, -0.463, -1.189); force (2.666, 8.405, -2.720)
S11: at (-2.504, -1.286, 0.002); force (-5.019, -3.185, 3.454)
O12: at (-3.561, -0.907, 0.884); force (1.017, 0.996, -0.165)
O13: at (-2.614, -2.500, -0.624); force (-0.722, -4.671, -1.666)
O14: at (-1.232, -1.250, 0.711); force (6.362, -0.154, 0.679)
H15: at (2.192, -0.664, 2.282); force (0.644, -1.622, 0.876)
H16: at (2.467, 0.905, 1.781); force (-0.351, 1.087, 0.089)
H17: at (0.762, 0.076, 1.729); force (-0.176, 0.785, 0.182)
H18: at (2.038, 0.298, -2.113); force (-0.272, -0.451, 0.540)
H19: at (1.993, 1.647, -0.881); force (-0.634, -2.952, -0.204)
H20: at (-2.544, 1.353, 0.279); force (1.240, -1.210, -1.667)
H21: at (-2.508, 1.777, -1.489); force (1.874, -1.990, 1.802)
H22: at (-0.395, -1.676, 0.108); force (-1.920, 1.301, 2.002)

# CN([SiH3])C(=O)O

Energy above the relaxed shape: 0.295 eV

C1: at (0.301, 0.872, -1.174); force (-4.379, 2.361, -0.813)
N2: at (-0.039, 0.060, -0.048); force (0.767, -0.638, 0.400)
Si3: at (-1.558, -0.092, 0.816); force (-0.041, 0.093, -0.051)
C4: at (0.943, -0.733, 0.443); force (-0.068, -0.229, 0.320)
O5: at (0.783, -1.475, 1.392); force (0.027, -0.079, 0.070)
O6: at (2.114, -0.622, -0.218); force (0.049, -0.052, 0.042)
H7: at (0.997, 1.645, -0.979); force (1.014, 0.395, 0.315)
H8: at (0.502, 0.344, -2.068); force (0.579, -0.735, -0.632)
H9: at (-0.704, 1.466, -1.425); force (2.038, -1.103, 0.385)
H10: at (-2.443, 0.864, 0.126); force (0.002, -0.004, -0.005)
H11: at (-2.106, -1.450, 0.702); force (0.016, -0.012, -0.002)
H12: at (-1.412, 0.295, 2.226); force (0.016, -0.006, -0.020)
H13: at (2.716, -1.227, 0.230); force (-0.021, 0.009, -0.008)

# CCSCS(C)(=O)=O

Energy above the relaxed shape: 1.889 eV

C1: at (-0.847, 1.987, -1.495); force (0.048, -0.037, 0.011)
C2: at (-1.021, 1.626, -0.032); force (-0.001, 0.001, 0.011)
S3: at (0.526, 1.253, 0.838); force (-0.064, -0.422, -0.138)
C4: at (1.215, -0.089, -0.129); force (0.280, -0.992, -0.427)
S5: at (0.471, -1.776, -0.082); force (-15.554, 16.424, 11.203)
C6: at (0.416, -2.037, 1.725); force (0.539, -0.682, -1.021)
O7: at (1.178, -2.621, -0.694); force (10.688, -13.105, -9.551)
O8: at (-0.995, -1.462, -0.381); force (3.796, -1.522, -0.025)
H9: at (-0.552, 1.120, -2.083); force (-0.005, 0.005, 0.019)
H10: at (-0.101, 2.769, -1.622); force (0.002, 0.020, -0.006)
H11: at (-1.794, 2.342, -1.898); force (-0.037, 0.014, -0.015)
H12: at (-1.704, 0.791, 0.090); force (0.025, -0.044, 0.003)
H13: at (-1.408, 2.475, 0.532); force (0.000, 0.017, 0.010)
H14: at (2.240, -0.243, 0.204); force (0.145, 0.208, -0.011)
H15: at (1.227, 0.124, -1.198); force (0.073, 0.169, -0.023)
H16: at (1.448, -2.157, 2.040); force (0.048, -0.080, 0.252)
H17: at (-0.081, -1.244, 2.276); force (0.013, 0.094, -0.450)
H18: at (-0.124, -2.975, 1.825); force (0.007, -0.064, 0.160)

# O=C(CCc1ccccc1)SCB(O)O

Energy above the relaxed shape: 1.877 eV

O1: at (1.260, 1.261, 1.719); force (-0.119, -3.458, -4.331)
C2: at (1.285, 0.424, 0.687); force (1.305, 2.876, 3.877)
C3: at (0.149, 0.302, -0.286); force (2.104, -2.095, 0.144)
C4: at (-0.986, -0.412, 0.404); force (-0.610, 1.613, 0.640)
C5: at (-2.074, -0.542, -0.550); force (-3.036, -0.565, -2.482)
C6: at (-2.131, -1.629, -1.414); force (-3.847, 1.897, -1.413)
C7: at (-3.237, -1.771, -2.393); force (1.794, -0.832, -0.137)
C8: at (-4.196, -0.819, -2.573); force (0.821, 2.497, 2.809)
C9: at (-4.156, 0.335, -1.660); force (2.673, -4.374, -1.134)
C10: at (-3.144, 0.410, -0.734); force (0.882, 0.796, 1.664)
S11: at (2.693, -0.652, 0.394); force (-1.219, 1.182, 0.295)
C12: at (3.672, -0.265, 1.857); force (0.991, -1.199, 0.135)
B13: at (4.405, 1.156, 1.887); force (3.974, -5.285, -1.272)
O14: at (3.793, 2.239, 1.946); force (-5.047, 4.833, 1.239)
O15: at (5.813, 1.121, 1.707); force (-2.262, -1.753, 0.309)
H16: at (-0.167, 1.257, -0.552); force (-0.388, 1.650, -0.758)
H17: at (0.542, -0.305, -1.167); force (-0.782, 0.910, 0.905)
H18: at (-0.697, -1.372, 0.702); force (0.597, -1.400, 0.667)
H19: at (-1.317, 0.166, 1.290); force (0.339, -0.298, -0.402)
H20: at (-1.432, -2.364, -1.389); force (1.969, -2.099, 0.119)
H21: at (-3.257, -2.616, -3.117); force (0.335, 0.464, 0.925)
H22: at (-4.976, -0.804, -3.283); force (-0.527, -0.535, -0.777)
H23: at (-4.897, 1.001, -1.769); force (-2.286, 2.571, 0.020)
H24: at (-3.136, 1.245, -0.005); force (-0.129, -0.367, -0.599)
H25: at (4.356, -1.145, 1.925); force (-0.151, 0.844, -0.192)
H26: at (3.024, -0.402, 2.698); force (-0.602, 0.127, 0.502)
H27: at (2.779, 2.128, 2.132); force (2.297, 0.066, -0.781)
H28: at (6.113, 1.995, 1.755); force (0.924, 1.935, 0.029)